**Geometry, calculated (gas phase, Å, at the energy minimum)**

25
C6H13N3O3
H -0.809 1.090 1.982
H -1.908 -0.004 1.111
O 0.451 2.734 -1.942
O -1.744 1.447 -1.236
C -0.746 0.684 -1.782
H -0.936 -2.042 1.532
H 0.585 -2.665 2.166
C -0.271 -0.451 -0.895
H -1.100 -1.171 -0.833
H 2.343 -1.303 -0.007
C 2.145 -0.858 0.978
N 0.730 -0.791 1.298
N 0.090 0.110 0.396
C 0.133 -2.119 1.341
H -1.095 0.315 -2.744
O 1.398 0.930 -2.686
H 2.558 0.146 0.998
H -0.756 2.647 0.122
C -1.084 0.715 0.998
N 0.481 1.540 -2.159
H 0.290 -2.699 0.422
H 2.640 -1.468 1.731
H 0.587 -0.932 -1.357
C -1.516 1.867 0.117
H -2.465 2.280 0.447
SMILES: CN(C)N1CCO[C@@H]([N+](=O)[O-])C1